# Conformers (computed, gas phase, atoms numbered as in the SMILES, hydrogens last, from a machine-learned potential, ±0.4 kJ/mol)

## C=CCOCC=C

| conformer | shape | relative energy (kJ/mol) |
| --- | --- | --- |
| 1 | C1-C2-C3-O4 0°; C2-C3-O4-C5 179°; C3-O4-C5-C6 180°; O4-C5-C6-C7 -1° | 0.0 |
| 2 | C1-C2-C3-O4 0°; C2-C3-O4-C5 179°; C3-O4-C5-C6 -71°; O4-C5-C6-C7 126° | 0.0 |
| 3 | C1-C2-C3-O4 2°; C2-C3-O4-C5 -171°; C3-O4-C5-C6 82°; O4-C5-C6-C7 7° | 1.0 |
| 4 | C1-C2-C3-O4 124°; C2-C3-O4-C5 -70°; C3-O4-C5-C6 -175°; O4-C5-C6-C7 -127° | 1.0 |
| 5 | C1-C2-C3-O4 126°; C2-C3-O4-C5 178°; C3-O4-C5-C6 -180°; O4-C5-C6-C7 1° | 1.1 |

## O=[N+]([O-])[C@@H]1CCN(O)C1

| conformer | shape | relative energy (kJ/mol) |
| --- | --- | --- |
| 1 | O1-N2-C4-C5 -133°; C6-N7-O8-H15 -127° | 0.0 |
| 2 | O1-N2-C4-C5 166°; C6-N7-O8-H15 131° | 5.5 |
| 3 | O1-N2-C4-C5 -138°; C6-N7-O8-H15 123° | 7.0 |
| 4 | O1-N2-C4-C5 -89°; C6-N7-O8-H15 -125° | 9.5 |

## C=C[C@@H](N)C[C@@H](C=C)C1CC1

| conformer | shape | relative energy (kJ/mol) |
| --- | --- | --- |
| 1 | C1-C2-C3-N4 117°; C2-C3-N4-H16 -54°; C2-C3-C5-C6 177°; C3-C5-C6-C7 171°; C5-C6-C7-C8 125° | 0.0 |
| 2 | C1-C2-C3-N4 118°; C2-C3-N4-H16 -52°; C2-C3-C5-C6 63°; C3-C5-C6-C7 63°; C5-C6-C7-C8 -126° | 2.7 |
| 3 | C1-C2-C3-N4 124°; C2-C3-N4-H16 179°; C2-C3-C5-C6 62°; C3-C5-C6-C7 63°; C5-C6-C7-C8 121° | 2.7 |
| 4 | C1-C2-C3-N4 117°; C2-C3-N4-H16 -52°; C2-C3-C5-C6 -179°; C3-C5-C6-C7 -180°; C5-C6-C7-C8 -119° | 5.4 |
| 5 | C1-C2-C3-N4 -7°; C2-C3-N4-H16 63°; C2-C3-C5-C6 58°; C3-C5-C6-C7 56°; C5-C6-C7-C8 -129° | 6.1 |

## C=C[C@@H](N)C[C@H](C=C)C1CC1

| conformer | shape | relative energy (kJ/mol) |
| --- | --- | --- |
| 1 | C1-C2-C3-N4 117°; C2-C3-N4-H16 -55°; C2-C3-C5-C6 173°; C3-C5-C6-C7 -66°; C5-C6-C7-C8 116° | 0.0 |
| 2 | C1-C2-C3-N4 118°; C2-C3-N4-H16 180°; C2-C3-C5-C6 68°; C3-C5-C6-C7 -172°; C5-C6-C7-C8 117° | 2.9 |
| 3 | C1-C2-C3-N4 4°; C2-C3-N4-H16 -171°; C2-C3-C5-C6 177°; C3-C5-C6-C7 -57°; C5-C6-C7-C8 122° | 3.2 |
| 4 | C1-C2-C3-N4 121°; C2-C3-N4-H16 -64°; C2-C3-C5-C6 62°; C3-C5-C6-C7 -175°; C5-C6-C7-C8 -13° | 8.1 |
| 5 | C1-C2-C3-N4 -10°; C2-C3-N4-H16 -56°; C2-C3-C5-C6 178°; C3-C5-C6-C7 -53°; C5-C6-C7-C8 122° | 8.1 |

## CP(C)[C@@H]1CCC[C@@H](F)C[C@H]1C(=O)CNc1conc1N

| conformer | shape | relative energy (kJ/mol) |
| --- | --- | --- |
| 1 | C1-P2-C4-C5 177°; C10-C11-C12-O13 136°; C11-C12-C14-N15 -150°; C12-C14-N15-C16 64°; C14-N15-C16-C17 77°; hydrogen bond N21-H···O13 2.10 Å | 0.0 |
| 2 | C1-P2-C4-C5 37°; C10-C11-C12-O13 66°; C11-C12-C14-N15 -173°; C12-C14-N15-C16 71°; C14-N15-C16-C17 78°; hydrogen bond N21-H···O13 2.09 Å | 0.9 |
| 3 | C1-P2-C4-C5 45°; C10-C11-C12-O13 55°; C11-C12-C14-N15 -169°; C12-C14-N15-C16 77°; C14-N15-C16-C17 83°; hydrogen bond N21-H···O13 2.05 Å | 6.3 |
| 4 | C1-P2-C4-C5 -63°; C10-C11-C12-O13 89°; C11-C12-C14-N15 -173°; C12-C14-N15-C16 -160°; C14-N15-C16-C17 -9° | 11.7 |
| 5 | C1-P2-C4-C5 38°; C10-C11-C12-O13 102°; C11-C12-C14-N15 163°; C12-C14-N15-C16 162°; C14-N15-C16-C17 9° | 12.5 |

## CN[C@@H]1CCC[C@@H](O)C1

| conformer | shape | relative energy (kJ/mol) |
| --- | --- | --- |
| 1 | C1-N2-C3-C4 -168°; C6-C7-O8-H22 -61°; N2 on C3 axial; O8 on C7 equatorial | 0.0 |
| 2 | C1-N2-C3-C4 -165°; C6-C7-O8-H22 179°; N2 on C3 equatorial; O8 on C7 axial | 0.3 |
| 3 | C1-N2-C3-C4 -73°; C6-C7-O8-H22 59°; N2 on C3 axial; O8 on C7 equatorial | 0.5 |
| 4 | C1-N2-C3-C4 -68°; C6-C7-O8-H22 -60°; N2 on C3 equatorial; O8 on C7 axial | 2.4 |
| 5 | C1-N2-C3-C4 -66°; C6-C7-O8-H22 177°; N2 on C3 axial; O8 on C7 equatorial | 4.5 |